Conformers (calculated, gas phase, atoms numbered as in the SMILES, hydrogens last, ±0.1 kcal/mol)

O=C(N[C@@H]1OCC[C@H]1/C=N\O)c1cccc([N+](=O)[O-])c1

{"conformer": "1", "shape": "O1-C2-N3-C4 -9°; C2-N3-C4-O5 -163°; C7-C8-C9-N10 -77°; C9-N10-O11-H29 -177°; O1-C2-C12-C13 19°", "delta_e_kcal_per_mol": 0.00}
{"conformer": "2", "shape": "O1-C2-N3-C4 -7°; C2-N3-C4-O5 -155°; C7-C8-C9-N10 -74°; C9-N10-O11-H29 -178°; O1-C2-C12-C13 17°", "delta_e_kcal_per_mol": 0.42}
{"conformer": "3", "shape": "O1-C2-N3-C4 -1°; C2-N3-C4-O5 81°; C7-C8-C9-N10 -175°; C9-N10-O11-H29 177°; O1-C2-C12-C13 -22°", "delta_e_kcal_per_mol": 0.59}
{"conformer": "4", "shape": "O1-C2-N3-C4 -10°; C2-N3-C4-O5 -162°; C7-C8-C9-N10 -76°; C9-N10-O11-H29 -177°; O1-C2-C12-C13 -159°", "delta_e_kcal_per_mol": 0.88}
{"conformer": "5", "shape": "O1-C2-N3-C4 -9°; C2-N3-C4-O5 -177°; C7-C8-C9-N10 62°; C9-N10-O11-H29 179°; O1-C2-C12-C13 21°", "delta_e_kcal_per_mol": 0.98}

N#C[C@@H]1CCC[C@H](C(=O)O)C1

{"conformer": "1", "shape": "C6-C7-C8-O9 -110°; C7-C8-O10-H20 -178°; C2 on C3 equatorial; C8 on C7 equatorial", "delta_e_kcal_per_mol": 0.00}
{"conformer": "2", "shape": "C6-C7-C8-O9 -12°; C7-C8-O10-H20 179°; C2 on C3 equatorial; C8 on C7 equatorial", "delta_e_kcal_per_mol": 0.06}
{"conformer": "3", "shape": "C6-C7-C8-O9 9°; C7-C8-O10-H20 178°; C2 on C3 axial; C8 on C7 axial", "delta_e_kcal_per_mol": 0.93}
{"conformer": "4", "shape": "C6-C7-C8-O9 -176°; C7-C8-O10-H20 -179°; C2 on C3 axial; C8 on C7 axial", "delta_e_kcal_per_mol": 2.10}
{"conformer": "5", "shape": "C6-C7-C8-O9 -104°; C7-C8-O10-H20 3°; C2 on C3 equatorial; C8 on C7 equatorial", "delta_e_kcal_per_mol": 5.49}

C[S@@](=O)/C(Cc1ccc(C#N)cc1)=N/O

{"conformer": "1", "shape": "C1-S2-C4-C5 -100°; S2-C4-C5-C6 84°; C4-C5-C6-C7 -101°; C4-N14-O15-H25 -176°", "delta_e_kcal_per_mol": 0.00}
{"conformer": "2", "shape": "C1-S2-C4-C5 -84°; S2-C4-C5-C6 -102°; C4-C5-C6-C7 77°; C4-N14-O15-H25 -178°", "delta_e_kcal_per_mol": 0.42}
{"conformer": "3", "shape": "C1-S2-C4-C5 -135°; S2-C4-C5-C6 -78°; C4-C5-C6-C7 95°; C4-N14-O15-H25 178°", "delta_e_kcal_per_mol": 0.98}

C=CC1CCN(C(=O)OC)CC1

{"conformer": "1", "shape": "C1-C2-C3-C4 118°; C5-N6-C7-O8 -173°; N6-C7-O9-C10 178°", "delta_e_kcal_per_mol": 0.00}
{"conformer": "2", "shape": "C1-C2-C3-C4 118°; C5-N6-C7-O8 -179°; N6-C7-O9-C10 179°", "delta_e_kcal_per_mol": 0.01}
{"conformer": "3", "shape": "C1-C2-C3-C4 -2°; C5-N6-C7-O8 174°; N6-C7-O9-C10 -179°", "delta_e_kcal_per_mol": 0.32}
{"conformer": "4", "shape": "C1-C2-C3-C4 1°; C5-N6-C7-O8 -7°; N6-C7-O9-C10 178°", "delta_e_kcal_per_mol": 0.34}
{"conformer": "5", "shape": "C1-C2-C3-C4 1°; C5-N6-C7-O8 0°; N6-C7-O9-C10 179°", "delta_e_kcal_per_mol": 0.34}

CC(=O)[C@@H]1C[C@@H](F)C(=O)O1

{"conformer": "1", "shape": "C1-C2-C4-C5 149°", "delta_e_kcal_per_mol": 0.00}
{"conformer": "2", "shape": "C1-C2-C4-C5 178°", "delta_e_kcal_per_mol": 0.30}
{"conformer": "3", "shape": "C1-C2-C4-C5 -86°", "delta_e_kcal_per_mol": 2.35}

17
CC(=O)[C@@H]1C[C@@H](F)C(=O)O1 conformer 1, 0.00 kcal/mol
C 1.306 -0.330 2.215
C 0.975 -0.949 0.890
O 1.611 -1.850 0.393
C -0.256 -0.435 0.162
C -0.157 -0.494 -1.359
C -1.069 0.632 -1.768
F -2.387 0.197 -1.764
C -0.930 1.624 -0.611
O -1.169 2.791 -0.606
O -0.478 0.952 0.480
H 2.139 -0.860 2.664
H 0.434 -0.363 2.869
H 1.551 0.721 2.076
H -1.117 -1.003 0.525
H 0.867 -0.280 -1.667
H -0.456 -1.450 -1.773
H -0.864 1.095 -2.727

17
CC(=O)[C@@H]1C[C@@H](F)C(=O)O1 conformer 2, 0.30 kcal/mol
C 0.696 2.432 0.196
C 0.963 0.958 0.108
O 1.936 0.488 -0.435
C -0.094 0.045 0.740
C 0.213 -1.437 0.587
C -0.382 -1.732 -0.771
F -0.838 -3.016 -0.897
C -1.544 -0.745 -0.865
O -2.502 -0.798 -1.567
O -1.329 0.269 0.021
H -0.336 2.647 -0.074
H 0.838 2.754 1.229
H 1.383 2.971 -0.448
H -0.274 0.348 1.771
H 1.276 -1.642 0.649
H -0.328 -2.012 1.337
H 0.320 -1.530 -1.580

17
CC(=O)[C@@H]1C[C@@H](F)C(=O)O1 conformer 3, 2.35 kcal/mol
C -2.076 -1.261 -0.926
C -0.913 -1.314 0.027
O -0.438 -2.340 0.444
C -0.326 0.039 0.397
C 0.718 0.491 -0.637
C 1.651 1.315 0.210
F 1.157 2.605 0.338
C 1.538 0.654 1.586
O 2.297 0.735 2.500
O 0.381 -0.051 1.632
H -1.853 -0.600 -1.765
H -2.304 -2.258 -1.286
H -2.944 -0.847 -0.412
H -1.120 0.780 0.503
H 0.299 1.057 -1.464
H 1.254 -0.379 -1.019
H 2.680 1.374 -0.130

CC(=O)[C@@H]1C[C@H](F)C(=O)O1

{"conformer": "1", "shape": "C1-C2-C4-C5 121°", "delta_e_kcal_per_mol": 0.00}
{"conformer": "2", "shape": "C1-C2-C4-C5 99°", "delta_e_kcal_per_mol": 0.46}
{"conformer": "3", "shape": "C1-C2-C4-C5 -73°", "delta_e_kcal_per_mol": 3.59}
{"conformer": "4", "shape": "C1-C2-C4-C5 -71°", "delta_e_kcal_per_mol": 3.65}

17
CC(=O)[C@@H]1C[C@H](F)C(=O)O1 conformer 1, 0.00 kcal/mol
C 1.541 1.509 -0.561
C 0.925 0.284 -1.163
O 0.763 0.124 -2.350
C 0.487 -0.847 -0.232
C -1.005 -1.165 -0.363
C -1.602 -0.274 0.692
F -1.750 1.014 0.190
C -0.495 -0.196 1.746
O -0.589 0.112 2.892
O 0.684 -0.516 1.153
H 1.861 2.176 -1.355
H 0.810 2.009 0.075
H 2.380 1.235 0.077
H 1.116 -1.708 -0.449
H -1.190 -2.207 -0.106
H -1.385 -0.963 -1.360
H -2.550 -0.589 1.114

17
CC(=O)[C@@H]1C[C@H](F)C(=O)O1 conformer 2, 0.46 kcal/mol
C 1.537 -0.664 -1.714
C 1.455 -0.858 -0.230
O 2.030 -1.738 0.368
C 0.560 0.073 0.567
C -0.791 -0.574 0.885
C -1.671 0.646 1.017
F -2.982 0.413 0.709
C -1.049 1.624 0.023
O -1.561 2.553 -0.513
O 0.246 1.261 -0.179
H 2.136 -1.458 -2.146
H 0.537 -0.661 -2.150
H 1.974 0.309 -1.933
H 1.090 0.357 1.477
H -0.746 -1.205 1.767
H -1.140 -1.163 0.036
H -1.625 1.085 2.016

17
CC(=O)[C@@H]1C[C@H](F)C(=O)O1 conformer 3, 3.59 kcal/mol
C 0.690 0.276 -2.453
C 0.716 -0.683 -1.292
O 1.522 -1.572 -1.184
C -0.337 -0.429 -0.224
C -0.016 0.812 0.621
C -0.672 0.441 1.931
F -0.078 1.013 3.021
C -0.536 -1.079 1.964
O -0.569 -1.794 2.914
O -0.383 -1.522 0.692
H 1.439 -0.018 -3.180
H -0.297 0.286 -2.917
H 0.897 1.288 -2.105
H -1.316 -0.333 -0.700
H -0.386 1.733 0.182
H 1.060 0.888 0.783
H -1.734 0.693 1.948

17
CC(=O)[C@@H]1C[C@H](F)C(=O)O1 conformer 4, 3.65 kcal/mol
C -1.697 -1.182 1.254
C -1.298 -0.538 -0.048
O -2.065 0.082 -0.738
C 0.168 -0.707 -0.451
C 1.129 0.107 0.431
C 1.172 1.428 -0.295
F 0.139 2.243 0.132
C 0.899 1.032 -1.750
O 1.113 1.672 -2.731
O 0.380 -0.221 -1.772
H -2.779 -1.229 1.312
H -1.271 -2.181 1.348
H -1.326 -0.584 2.086
H 0.412 -1.768 -0.451
H 2.116 -0.352 0.414
H 0.806 0.215 1.463
H 2.102 1.982 -0.206